## Acidities, computed (gas phase, 298.15 K, from a machine-learned potential, ±2 kJ/mol)

### COC(=O)c1ccc(CO)nc1

ion formed: atom; deprotonation enthalpy (kJ/mol)
COC(=O)c1ccc(C[O-])nc1: O; 1527

### COC(=O)c1ccc(N)cn1

COC(=O)c1ccc([NH-])cn1: N; 1460

### COC(=O)c1ccc(N)nc1

COC(=O)c1ccc([NH-])nc1: N; 1461

### COC(=O)c1ccc(OC(C)=O)nc1

[CH2-]C(=O)Oc1ccc(C(=O)OC)cn1: C; 1479